Enthalpies of isomers of C3H8BClO3S, computed (gas phase, 298.15 K, ±0.19 kcal/mol)

isomer: enthalpy above the lowest of these (kcal/mol)
C[S@@](=O)C[C@@H](Cl)B(O)O: 0.4
C[S@@](=O)C[C@H](Cl)B(O)O: 0.0